Calculated enthalpies of homolysis (gas phase, 298.15 K, from a machine-learned potential, ±0.5 kcal/mol):

**N#CCC(=O)NCF**

{"bond": "C-C", "radicals_formed": "[C]#N + [CH2]C(=O)NCF", "enthalpy_of_homolysis_kcal_per_mol": 115.4}
{"bond": "C-C", "radicals_formed": "[CH2]C#N + O=[C]NCF", "enthalpy_of_homolysis_kcal_per_mol": 80.1}
{"bond": "C-N", "radicals_formed": "N#CC[C]=O + [NH]CF", "enthalpy_of_homolysis_kcal_per_mol": 98.8}
{"bond": "C-N", "radicals_formed": "N#CCC([NH])=O + [CH2]F", "enthalpy_of_homolysis_kcal_per_mol": 103.4}
{"bond": "C-F", "radicals_formed": "[CH2]NC(=O)CC#N + [F]", "enthalpy_of_homolysis_kcal_per_mol": 108.4}
{"bond": "C-H", "radicals_formed": "N#C[CH]C(=O)NCF + [H]", "enthalpy_of_homolysis_kcal_per_mol": 91.6}
{"bond": "N-H", "radicals_formed": "N#CCC(=O)[N]CF + [H]", "enthalpy_of_homolysis_kcal_per_mol": 112.9}
{"bond": "C-H", "radicals_formed": "N#CCC(=O)N[CH]F + [H]", "enthalpy_of_homolysis_kcal_per_mol": 99.3}

**N#CCC(=O)NCS**

{"bond": "C-C", "radicals_formed": "[C]#N + [CH2]C(=O)NCS", "enthalpy_of_homolysis_kcal_per_mol": 115.7}
{"bond": "C-C", "radicals_formed": "[CH2]C#N + O=[C]NCS", "enthalpy_of_homolysis_kcal_per_mol": 81.0}
{"bond": "C-N", "radicals_formed": "N#CC[C]=O + [NH]CS", "enthalpy_of_homolysis_kcal_per_mol": 100.2}
{"bond": "C-N", "radicals_formed": "N#CCC([NH])=O + [CH2]S", "enthalpy_of_homolysis_kcal_per_mol": 93.4}
{"bond": "C-S", "radicals_formed": "[CH2]NC(=O)CC#N + [SH]", "enthalpy_of_homolysis_kcal_per_mol": 68.7}
{"bond": "C-H", "radicals_formed": "N#C[CH]C(=O)NCS + [H]", "enthalpy_of_homolysis_kcal_per_mol": 91.5}
{"bond": "N-H", "radicals_formed": "N#CCC(=O)[N]CS + [H]", "enthalpy_of_homolysis_kcal_per_mol": 110.0}
{"bond": "C-H", "radicals_formed": "N#CCC(=O)N[CH]S + [H]", "enthalpy_of_homolysis_kcal_per_mol": 92.4}
{"bond": "S-H", "radicals_formed": "N#CCC(=O)NC[S] + [H]", "enthalpy_of_homolysis_kcal_per_mol": 88.4}

**N#CCC(=O)NC[N+](=O)[O-]**

{"bond": "C-C", "radicals_formed": "[C]#N + [CH2]C(=O)NC[N+](=O)[O-]", "enthalpy_of_homolysis_kcal_per_mol": 114.8}
{"bond": "C-C", "radicals_formed": "[CH2]C#N + O=[C]NC[N+](=O)[O-]", "enthalpy_of_homolysis_kcal_per_mol": 81.5}
{"bond": "C-N", "radicals_formed": "N#CC[C]=O + [NH]C[N+](=O)[O-]", "enthalpy_of_homolysis_kcal_per_mol": 98.6}
{"bond": "C-N", "radicals_formed": "N#CCC([NH])=O + [CH2][N+](=O)[O-]", "enthalpy_of_homolysis_kcal_per_mol": 98.8}
{"bond": "C-H", "radicals_formed": "N#C[CH]C(=O)NC[N+](=O)[O-] + [H]", "enthalpy_of_homolysis_kcal_per_mol": 91.7}
{"bond": "N-H", "radicals_formed": "N#CCC(=O)[N]C[N+](=O)[O-] + [H]", "enthalpy_of_homolysis_kcal_per_mol": 112.6}
{"bond": "C-H", "radicals_formed": "N#CCC(=O)N[CH][N+](=O)[O-] + [H]", "enthalpy_of_homolysis_kcal_per_mol": 90.2}
{"bond": "C-N", "radicals_formed": "[CH2]NC(=O)CC#N + O=[N+][O-]", "enthalpy_of_homolysis_kcal_per_mol": 54.1}

**N#CCNC(=O)CBr**

{"bond": "C-C", "radicals_formed": "[C]#N + [CH2]NC(=O)CBr", "enthalpy_of_homolysis_kcal_per_mol": 109.4}
{"bond": "C-N", "radicals_formed": "[CH2]C#N + [NH]C(=O)CBr", "enthalpy_of_homolysis_kcal_per_mol": 86.8}
{"bond": "C-N", "radicals_formed": "N#CC[NH] + O=[C]CBr", "enthalpy_of_homolysis_kcal_per_mol": 96.8}
{"bond": "C-C", "radicals_formed": "N#CCN[C]=O + [CH2]Br", "enthalpy_of_homolysis_kcal_per_mol": 87.5}
{"bond": "C-Br", "radicals_formed": "[CH2]C(=O)NCC#N + [Br]", "enthalpy_of_homolysis_kcal_per_mol": 65.8}
{"bond": "C-H", "radicals_formed": "N#C[CH]NC(=O)CBr + [H]", "enthalpy_of_homolysis_kcal_per_mol": 85.1}
{"bond": "N-H", "radicals_formed": "N#CC[N]C(=O)CBr + [H]", "enthalpy_of_homolysis_kcal_per_mol": 110.2}
{"bond": "C-H", "radicals_formed": "N#CCNC(=O)[CH]Br + [H]", "enthalpy_of_homolysis_kcal_per_mol": 94.2}

**N#CCNC(=O)CC(N)=O**

{"bond": "C-C", "radicals_formed": "[C]#N + [CH2]NC(=O)CC(N)=O", "enthalpy_of_homolysis_kcal_per_mol": 110.0}
{"bond": "C-N", "radicals_formed": "[CH2]C#N + [NH]C(=O)CC(N)=O", "enthalpy_of_homolysis_kcal_per_mol": 87.7}
{"bond": "C-N", "radicals_formed": "N#CC[NH] + NC(=O)C[C]=O", "enthalpy_of_homolysis_kcal_per_mol": 99.7}
{"bond": "C-C", "radicals_formed": "N#CCN[C]=O + [CH2]C(N)=O", "enthalpy_of_homolysis_kcal_per_mol": 88.4}
{"bond": "C-C", "radicals_formed": "[CH2]C(=O)NCC#N + N[C]=O", "enthalpy_of_homolysis_kcal_per_mol": 86.4}
{"bond": "C-N", "radicals_formed": "N#CCNC(=O)C[C]=O + [NH2]", "enthalpy_of_homolysis_kcal_per_mol": 102.4}
{"bond": "C-H", "radicals_formed": "N#C[CH]NC(=O)CC(N)=O + [H]", "enthalpy_of_homolysis_kcal_per_mol": 84.6}
{"bond": "N-H", "radicals_formed": "N#CC[N]C(=O)CC(N)=O + [H]", "enthalpy_of_homolysis_kcal_per_mol": 111.9}
{"bond": "C-H", "radicals_formed": "N#CCNC(=O)[CH]C(N)=O + [H]", "enthalpy_of_homolysis_kcal_per_mol": 94.6}
{"bond": "N-H", "radicals_formed": "N#CCNC(=O)CC([NH])=O + [H]", "enthalpy_of_homolysis_kcal_per_mol": 114.9}

**N#CCNC(=O)CC1CC1**

{"bond": "C-C", "radicals_formed": "[C]#N + [CH2]NC(=O)CC1CC1", "enthalpy_of_homolysis_kcal_per_mol": 110.4}
{"bond": "C-N", "radicals_formed": "[CH2]C#N + [NH]C(=O)CC1CC1", "enthalpy_of_homolysis_kcal_per_mol": 86.2}
{"bond": "C-N", "radicals_formed": "N#CC[NH] + O=[C]CC1CC1", "enthalpy_of_homolysis_kcal_per_mol": 97.4}
{"bond": "C-C", "radicals_formed": "N#CCN[C]=O + [CH2]C1CC1", "enthalpy_of_homolysis_kcal_per_mol": 87.3}
{"bond": "C-C", "radicals_formed": "[CH2]C(=O)NCC#N + [CH]1CC1", "enthalpy_of_homolysis_kcal_per_mol": 96.1}
{"bond": "C-H", "radicals_formed": "N#C[CH]NC(=O)CC1CC1 + [H]", "enthalpy_of_homolysis_kcal_per_mol": 85.8}
{"bond": "N-H", "radicals_formed": "N#CC[N]C(=O)CC1CC1 + [H]", "enthalpy_of_homolysis_kcal_per_mol": 109.4}
{"bond": "C-H", "radicals_formed": "N#CCNC(=O)[CH]C1CC1 + [H]", "enthalpy_of_homolysis_kcal_per_mol": 91.5}
{"bond": "C-H", "radicals_formed": "N#CCNC(=O)C[C]1CC1 + [H]", "enthalpy_of_homolysis_kcal_per_mol": 106.3}
{"bond": "C-H", "radicals_formed": "N#CCNC(=O)CC1[CH]C1 + [H]", "enthalpy_of_homolysis_kcal_per_mol": 109.2}

**N#CCNC(=O)CC=O**

{"bond": "C-C", "radicals_formed": "[C]#N + [CH2]NC(=O)CC=O", "enthalpy_of_homolysis_kcal_per_mol": 109.7}
{"bond": "C-N", "radicals_formed": "[CH2]C#N + [NH]C(=O)CC=O", "enthalpy_of_homolysis_kcal_per_mol": 87.4}
{"bond": "C-N", "radicals_formed": "N#CC[NH] + O=[C]CC=O", "enthalpy_of_homolysis_kcal_per_mol": 99.1}
{"bond": "C-C", "radicals_formed": "N#CCN[C]=O + [CH2]C=O", "enthalpy_of_homolysis_kcal_per_mol": 82.6}
{"bond": "C-C", "radicals_formed": "[CH2]C(=O)NCC#N + [CH]=O", "enthalpy_of_homolysis_kcal_per_mol": 80.4}
{"bond": "C-H", "radicals_formed": "N#C[CH]NC(=O)CC=O + [H]", "enthalpy_of_homolysis_kcal_per_mol": 84.8}
{"bond": "N-H", "radicals_formed": "N#CC[N]C(=O)CC=O + [H]", "enthalpy_of_homolysis_kcal_per_mol": 109.5}
{"bond": "C-H", "radicals_formed": "N#CCNC(=O)[CH]C=O + [H]", "enthalpy_of_homolysis_kcal_per_mol": 90.5}
{"bond": "C-H", "radicals_formed": "N#CCNC(=O)C[C]=O + [H]", "enthalpy_of_homolysis_kcal_per_mol": 90.8}

**N#CCNC(=O)CCO**

{"bond": "C-C", "radicals_formed": "[C]#N + [CH2]NC(=O)CCO", "enthalpy_of_homolysis_kcal_per_mol": 109.9}
{"bond": "C-N", "radicals_formed": "[CH2]C#N + [NH]C(=O)CCO", "enthalpy_of_homolysis_kcal_per_mol": 85.9}
{"bond": "C-N", "radicals_formed": "N#CC[NH] + O=[C]CCO", "enthalpy_of_homolysis_kcal_per_mol": 97.7}
{"bond": "C-C", "radicals_formed": "N#CCN[C]=O + [CH2]CO", "enthalpy_of_homolysis_kcal_per_mol": 91.9}
{"bond": "C-C", "radicals_formed": "[CH2]C(=O)NCC#N + [CH2]O", "enthalpy_of_homolysis_kcal_per_mol": 85.8}
{"bond": "C-O", "radicals_formed": "[CH2]CC(=O)NCC#N + [OH]", "enthalpy_of_homolysis_kcal_per_mol": 96.4}
{"bond": "C-H", "radicals_formed": "N#C[CH]NC(=O)CCO + [H]", "enthalpy_of_homolysis_kcal_per_mol": 84.4}
{"bond": "N-H", "radicals_formed": "N#CC[N]C(=O)CCO + [H]", "enthalpy_of_homolysis_kcal_per_mol": 109.4}
{"bond": "C-H", "radicals_formed": "N#CCNC(=O)[CH]CO + [H]", "enthalpy_of_homolysis_kcal_per_mol": 96.3}
{"bond": "C-H", "radicals_formed": "N#CCNC(=O)C[CH]O + [H]", "enthalpy_of_homolysis_kcal_per_mol": 94.4}
{"bond": "O-H", "radicals_formed": "N#CCNC(=O)CC[O] + [H]", "enthalpy_of_homolysis_kcal_per_mol": 106.6}